# Enthalpies of isomers (calculated, gas phase, 298.15 K, ±1.1 kJ/mol)

## C5H10N6O3Si

isomer	enthalpy above the lowest of these (kJ/mol)
C[Si](C)(C)O/N=C(\c1nnn[nH]1)[N+](=O)[O-]	0.0
C[Si](C)(C)O/N=C(/c1nnn[nH]1)[N+](=O)[O-]	5.2

## C14H13NO2

isomer	enthalpy above the lowest of these (kJ/mol)
C(=N\COc1ccccc1)/Oc1ccccc1	0.0
C(=N/COc1ccccc1)/Oc1ccccc1	7.7

## C15H22N4O

isomer	enthalpy above the lowest of these (kJ/mol)
NC(=O)[C@H]1CC[C@H]2[C@@H](CNC[C@@H]2Nc2cccnc2)C1	0.0
NC(=O)[C@H]1CC[C@@H]2[C@H](CNC[C@H]2Nc2cccnc2)C1	4.2
NC(=O)[C@H]1CC[C@H]2[C@H](CNC[C@@H]2Nc2cccnc2)C1	11.8
NC(=O)[C@H]1CC[C@H]2[C@H](CNC[C@H]2Nc2cccnc2)C1	13.1

## C12H18O2S

isomer	enthalpy above the lowest of these (kJ/mol)
C=C[C@H]1C[C@H]2C[C@H](C(=O)OC)C[C@@H]2CS1	0.0
C=C[C@H]1C[C@@H]2C[C@H](C(=O)OC)C[C@H]2CS1	3.3
C=C[C@H]1C[C@H]2C[C@H](C(=O)OC)C[C@H]2CS1	10.8
C=C[C@H]1C[C@H]2C[C@@H](C(=O)OC)C[C@H]2CS1	10.9